Deprotonation enthalpies, computed (isolated molecules, 298.15 K, ±0.03 eV):

CNCC#Cc1nc(NC(=O)c2nnsn2)n(C(C)(C)CCl)n1

ion formed	atom	deprotonation enthalpy (eV)
CNCC#Cc1nc([N-]C(=O)c2nnsn2)n(C(C)(C)CCl)n1	N	14.000
C[N-]CC#Cc1nc(NC(=O)c2nnsn2)n(C(C)(C)CCl)n1	N	16.203

CNCC(=O)CC(=O)c1nncn1CCO

ion formed	atom	deprotonation enthalpy (eV)
CNCC(=O)[CH-]C(=O)c1nncn1CCO	C	14.222
CN[CH-]C(=O)CC(=O)c1nncn1CCO	C	14.850
CNCC(=O)CC(=O)c1nncn1CC[O-]	O	15.372

CNCC(C)(Br)C1CNNC1O

ion formed	atom	deprotonation enthalpy (eV)
CNCC(C)(Br)C1CNNC1[O-]	O	15.662
CNCC(C)(Br)C1CN[N-]C1O	N	16.326
CNCC(C)(Br)C1C[N-]NC1O	N	16.465